**Conformers, computed (gas phase, atoms numbered as in the SMILES, hydrogens last, machine-learned potential, ±0.4 kJ/mol)**

CO[C@@H]1[C@@H]([C@@H](C)c2ccnc(Br)n2)CC[C@H]([N+](=O)[O-])C[C@H]1C(F)F:

conformer: shape | ΔE (kJ/mol)
1: C1-O2-C3-C4 -83°; C3-C4-C5-C6 -175°; C4-C5-C7-C8 127°; C15-C16-N17-O18 -51°; C20-C21-C22-F23 -55° | 0.0
2: C1-O2-C3-C4 -151°; C3-C4-C5-C6 75°; C4-C5-C7-C8 83°; C15-C16-N17-O18 -78°; C20-C21-C22-F23 -49° | 1.2
3: C1-O2-C3-C4 -83°; C3-C4-C5-C6 180°; C4-C5-C7-C8 130°; C15-C16-N17-O18 147°; C20-C21-C22-F23 -177° | 3.7
4: C1-O2-C3-C4 -120°; C3-C4-C5-C6 73°; C4-C5-C7-C8 16°; C15-C16-N17-O18 128°; C20-C21-C22-F23 -59° | 6.2
5: C1-O2-C3-C4 -121°; C3-C4-C5-C6 71°; C4-C5-C7-C8 -119°; C15-C16-N17-O18 62°; C20-C21-C22-F23 58° | 6.4

CO[C@@H]1[C@@H]([C@H](C)c2ccnc(Br)n2)CC[C@@H]([N+](=O)[O-])C[C@H]1C(F)F:

1: C1-O2-C3-C4 -132°; C3-C4-C5-C6 60°; C4-C5-C7-C8 -63°; C15-C16-N17-O18 72°; C20-C21-C22-F23 55° | 0.0
2: C1-O2-C3-C4 66°; C3-C4-C5-C6 -64°; C4-C5-C7-C8 -130°; C15-C16-N17-O18 68°; C20-C21-C22-F23 55° | 3.5
3: C1-O2-C3-C4 -88°; C3-C4-C5-C6 -49°; C4-C5-C7-C8 69°; C15-C16-N17-O18 90°; C20-C21-C22-F23 63° | 6.8
4: C1-O2-C3-C4 -79°; C3-C4-C5-C6 -174°; C4-C5-C7-C8 -90°; C15-C16-N17-O18 86°; C20-C21-C22-F23 57° | 8.0
5: C1-O2-C3-C4 -129°; C3-C4-C5-C6 61°; C4-C5-C7-C8 131°; C15-C16-N17-O18 81°; C20-C21-C22-F23 -55° | 8.0

CO[C@@H]1[C@H](C(N)=O)[C@@H]1[C@@H](C)c1cnc2ccc(C(C)=O)cc2n1:

1: C1-O2-C3-C4 168°; C3-C4-C5-N6 2°; C4-C5-N6-H29 9°; C4-C8-C9-C10 83°; C8-C9-C11-C12 135°; hydrogen bond N6-H···O2 1.97 Å | 0.0
2: C1-O2-C3-C4 -95°; C3-C4-C5-N6 -16°; C4-C5-N6-H29 174°; C4-C8-C9-C10 81°; C8-C9-C11-C12 109°; hydrogen bond N6-H···O2 2.02 Å | 2.7
3: C1-O2-C3-C4 -80°; C3-C4-C5-N6 143°; C4-C5-N6-H29 173°; C4-C8-C9-C10 82°; C8-C9-C11-C12 107° | 3.9
4: C1-O2-C3-C4 166°; C3-C4-C5-N6 1°; C4-C5-N6-H29 10°; C4-C8-C9-C10 81°; C8-C9-C11-C12 153°; hydrogen bond N6-H···O2 1.96 Å | 4.0

CO[C@@H]1[C@H](C(N)=O)[C@@H]1[C@H](C)c1cnc2ccc(C(C)=O)cc2n1:

1: C1-O2-C3-C4 -79°; C3-C4-C5-N6 143°; C4-C5-N6-H29 15°; C4-C8-C9-C10 -163°; C8-C9-C11-C12 -122° | 0.0
2: C1-O2-C3-C4 161°; C3-C4-C5-N6 -6°; C4-C5-N6-H29 172°; C4-C8-C9-C10 -176°; C8-C9-C11-C12 -130°; hydrogen bond N6-H···O2 1.97 Å | 3.0
3: C1-O2-C3-C4 -79°; C3-C4-C5-N6 143°; C4-C5-N6-H29 172°; C4-C8-C9-C10 -162°; C8-C9-C11-C12 -121° | 3.9
4: C1-O2-C3-C4 160°; C3-C4-C5-N6 8°; C4-C5-N6-H29 -173°; C4-C8-C9-C10 -179°; C8-C9-C11-C12 47°; hydrogen bond N6-H···O2 1.97 Å | 6.1
5: C1-O2-C3-C4 165°; C3-C4-C5-N6 -5°; C4-C5-N6-H29 172°; C4-C8-C9-C10 -172°; C8-C9-C11-C12 -124°; hydrogen bond N6-H···O2 1.96 Å | 7.4

CO[C@@H]1[C@](C)(OC(F)(F)F)CC[C@@]1(O)SC:

1: C1-O2-C3-C4 -80°; C3-C4-O6-C7 169°; C4-O6-C7-F8 -79°; C12-C13-O14-H28 -155°; C12-C13-S15-C16 -65°; hydrogen bond O14-H···O2 2.08 Å | 0.0
2: C1-O2-C3-C4 -147°; C3-C4-O6-C7 165°; C4-O6-C7-F8 166°; C12-C13-O14-H28 -133°; C12-C13-S15-C16 -70°; hydrogen bond O14-H···O2 2.00 Å | 0.8
3: C1-O2-C3-C4 -140°; C3-C4-O6-C7 82°; C4-O6-C7-F8 82°; C12-C13-O14-H28 -138°; C12-C13-S15-C16 -65°; hydrogen bond O14-H···O2 1.92 Å | 1.1
4: C1-O2-C3-C4 -99°; C3-C4-O6-C7 170°; C4-O6-C7-F8 44°; C12-C13-O14-H28 -113°; C12-C13-S15-C16 -175°; hydrogen bond O14-H···O2 1.81 Å | 3.4
5: C1-O2-C3-C4 -143°; C3-C4-O6-C7 75°; C4-O6-C7-F8 -41°; C12-C13-O14-H28 -96°; C12-C13-S15-C16 -175°; hydrogen bond O14-H···O2 1.90 Å | 4.1

CO[C@@H]1[C@](C)(OC(F)(F)F)CC[C@]1(O)SC:

1: C1-O2-C3-C4 -145°; C3-C4-O6-C7 76°; C4-O6-C7-F8 -157°; C12-C13-O14-H28 -67°; C12-C13-S15-C16 174° | 0.0
2: C1-O2-C3-C4 -157°; C3-C4-O6-C7 164°; C4-O6-C7-F8 -76°; C12-C13-O14-H28 -173°; C12-C13-S15-C16 59° | 0.5
3: C1-O2-C3-C4 -140°; C3-C4-O6-C7 76°; C4-O6-C7-F8 -40°; C12-C13-O14-H28 -174°; C12-C13-S15-C16 66° | 0.8
4: C1-O2-C3-C4 -91°; C3-C4-O6-C7 163°; C4-O6-C7-F8 -78°; C12-C13-O14-H28 -74°; C12-C13-S15-C16 -171° | 1.5
5: C1-O2-C3-C4 -92°; C3-C4-O6-C7 -101°; C4-O6-C7-F8 43°; C12-C13-O14-H28 -72°; C12-C13-S15-C16 -172° | 3.7